Conformers, calculated (isolated molecules, atoms numbered as in the SMILES, hydrogens last, ±0.004 eV)

**CC#CCC(=N)P(C)C**

{"conformer": "1", "shape": "C3-C4-C5-N6 4°; C4-C5-P7-C8 -161°", "energy_above_the_lowest_ev": 0.000}
{"conformer": "2", "shape": "C3-C4-C5-N6 -136°; C4-C5-P7-C8 53°", "energy_above_the_lowest_ev": 0.057}
{"conformer": "3", "shape": "C3-C4-C5-N6 87°; C4-C5-P7-C8 161°", "energy_above_the_lowest_ev": 0.092}
{"conformer": "4", "shape": "C3-C4-C5-N6 115°; C4-C5-P7-C8 -12°", "energy_above_the_lowest_ev": 0.100}
{"conformer": "5", "shape": "C3-C4-C5-N6 106°; C4-C5-P7-C8 -77°", "energy_above_the_lowest_ev": 0.131}

**CC#CCC(=N)[SiH3]**

{"conformer": "1", "shape": "C3-C4-C5-N6 -140°", "energy_above_the_lowest_ev": 0.000}
{"conformer": "2", "shape": "C3-C4-C5-N6 133°", "energy_above_the_lowest_ev": 0.050}
{"conformer": "3", "shape": "C3-C4-C5-N6 134°", "energy_above_the_lowest_ev": 0.052}

**CC(=N)B(O)O**

{"conformer": "1", "shape": "C1-C2-B4-O5 -179°; C2-B4-O5-H11 0°; C2-B4-O6-H12 -180°; hydrogen bond O5-H···N3 2.21 Å", "energy_above_the_lowest_ev": 0.000}
{"conformer": "2", "shape": "C1-C2-B4-O5 -2°; C2-B4-O5-H11 -180°; C2-B4-O6-H12 -180°", "energy_above_the_lowest_ev": 0.284}
{"conformer": "3", "shape": "C1-C2-B4-O5 -175°; C2-B4-O5-H11 -179°; C2-B4-O6-H12 180°", "energy_above_the_lowest_ev": 0.397}